Geometry (calculated, gas phase, Å, at the energy minimum)

CSc1c[nH]c([C@H](O)c2ncnc3ncncc23)c1, C12H11N5OS

30
CSc1c[nH]c([C@H](O)c2ncnc3ncncc23)c1
C -2.962 2.475 -2.054
S -2.450 3.302 -0.530
C -0.837 2.648 -0.347
C 0.334 3.316 -0.627
N 1.371 2.483 -0.323
C 0.893 1.287 0.134
C 1.886 0.236 0.563
O 3.135 0.470 -0.042
C 1.368 -1.138 0.199
N 1.881 -1.674 -0.881
C 1.406 -2.894 -1.253
N 0.493 -3.614 -0.654
C -0.031 -3.077 0.477
N -0.967 -3.802 1.137
C -1.444 -3.261 2.231
N -1.114 -2.065 2.793
C -0.212 -1.361 2.152
C 0.381 -1.820 0.953
C -0.480 1.355 0.138
H -3.985 2.790 -2.252
H -2.938 1.396 -1.930
H -2.324 2.771 -2.883
H 0.491 4.306 -1.016
H 2.350 2.657 -0.462
H 2.045 0.286 1.644
H 3.172 -0.128 -0.804
H 1.845 -3.304 -2.153
H -2.193 -3.828 2.767
H 0.060 -0.401 2.576
H -1.172 0.589 0.446

Rotational constants (GHz): 0.510, 0.231, 0.192

CSc1c[nH]nn1, C3H5N3S

12
CSc1c[nH]nn1
C -1.717 -1.596 0.409
S -1.611 -0.134 -0.637
C 0.019 0.362 -0.266
C 0.702 1.453 -0.752
N 1.908 1.365 -0.148
N 1.987 0.305 0.657
N 0.838 -0.313 0.590
H -1.586 -1.329 1.453
H -2.714 -1.997 0.247
H -0.968 -2.326 0.120
H 0.440 2.237 -1.436
H 2.702 1.973 -0.236

Rotational constants (GHz): 6.047, 1.587, 1.267

CSc1cc(Br)c(Br)c(/C(=N/O)NO)c1Oc1nn[nH]c1C(F)F, C11H9Br2F2N5O3S

33
CSc1cc(Br)c(Br)c(/C(=N/O)NO)c1Oc1nn[nH]c1C(F)F
C 0.036 -1.973 -3.359
S -1.201 -0.656 -3.330
C -0.338 0.583 -2.419
C 0.007 1.773 -3.046
C 0.634 2.796 -2.345
Br 1.071 4.363 -3.286
C 0.932 2.639 -0.995
Br 1.840 3.976 -0.051
C 0.588 1.450 -0.336
C 0.852 1.259 1.110
N 1.697 0.347 1.444
O 1.725 0.260 2.861
N 0.188 2.060 2.003
O -0.967 2.694 1.545
C -0.047 0.441 -1.059
O -0.343 -0.787 -0.500
C -0.961 -0.849 0.690
N -1.890 0.024 1.134
N -2.313 -0.385 2.308
N -1.666 -1.509 2.589
C -0.792 -1.848 1.615
C 0.152 -2.984 1.658
F 0.773 -3.022 2.869
F -0.498 -4.169 1.525
H 0.945 -1.629 -3.846
H -0.402 -2.781 -3.940
H 0.249 -2.323 -2.354
H -0.214 1.899 -4.096
H 2.372 -0.432 3.010
H 0.096 1.690 2.938
H -1.586 1.975 1.324
H -1.844 -1.978 3.462
H 0.904 -2.902 0.877

Rotational constants (GHz): 0.252, 0.106, 0.085

CSc1cc(Br)c(Br)c(/C(=N\O)NO)c1Oc1nn[nH]c1C(F)F, C11H9Br2F2N5O3S

33
CSc1cc(Br)c(Br)c(/C(=N\O)NO)c1Oc1nn[nH]c1C(F)F
C -1.365 -2.432 -1.885
S -1.727 -2.247 -0.121
C -0.109 -1.821 0.447
C 0.652 -2.751 1.147
C 1.937 -2.440 1.577
Br 2.895 -3.762 2.506
C 2.487 -1.190 1.301
Br 4.230 -0.755 1.821
C 1.728 -0.236 0.614
C 2.277 1.106 0.301
N 2.912 1.410 -0.770
O 3.047 0.290 -1.614
N 2.109 2.062 1.277
O 2.489 3.358 0.870
C 0.441 -0.562 0.208
O -0.285 0.377 -0.515
C -1.191 1.075 0.209
N -0.907 1.659 1.392
N -1.972 2.298 1.806
N -2.914 2.128 0.882
C -2.485 1.358 -0.143
C -3.312 0.960 -1.304
F -3.357 1.949 -2.233
F -4.592 0.754 -0.896
H -2.309 -2.669 -2.371
H -0.962 -1.507 -2.291
H -0.664 -3.247 -2.042
H 0.242 -3.730 1.345
H 3.620 0.630 -2.304
H 1.148 2.095 1.613
H 2.699 3.259 -0.073
H -3.826 2.527 1.023
H -2.936 0.056 -1.775

Rotational constants (GHz): 0.241, 0.101, 0.082